Proton affinities of COc1c(C(C)(C)C)cccc1S(C)(=O)=O, calculated (gas phase, 298.15 K, from a machine-learned potential, ±3 kJ/mol)

ion formed: atom, proton affinity (kJ/mol)
- COc1c(C(C)(C)C)cccc1S(C)(=O)=[OH+]: O, 856.9